**Computed bonds broken and formed (gas phase, 298.15 K, bond dissociation enthalpies in kJ/mol, ±2 kJ/mol)**

C[Si](C)(C)CCOO + hydrogen chloride, Cl -> C[Si](C)(C)CCCl + hydrogen peroxide, OO
Broken: C-O in C[Si](C)(C)CCOO 286.5, Cl-H in hydrogen chloride, Cl 431.1
Formed: C-Cl in C[Si](C)(C)CCCl 346.5, O-H in hydrogen peroxide, OO 363.8
ΔH = 717.6 - 710.3 = 7.3 kJ/mol

O=CC(O)C(=O)OCS + chloromethane, CCl -> methanol, CO + O=CC(Cl)C(=O)OCS
Broken: O-C in O=CC(O)C(=O)OCS 364.2, C-Cl in chloromethane, CCl 349.7
Formed: O-C in methanol, CO 384.1, C-Cl in O=CC(Cl)C(=O)OCS 295.5
ΔH = 713.9 - 679.6 = 34.3 kJ/mol

C=CCCC(C=C)SC + ammonia, N -> CSN + C=CCCCC=C
Broken: S-C in C=CCCC(C=C)SC 252.8, N-H in ammonia, N 448.6
Formed: S-N in CSN 280.9, C-H in C=CCCCC=C 359.5
ΔH = 701.4 - 640.4 = 61.0 kJ/mol